Enthalpies of isomers, computed (gas phase, 298.15 K):

C12H10ClF3O2 (±0.012 eV):

isomer: enthalpy above the lowest of these (eV)
C=C[C@H](O/C=C/c1ccc(Cl)cc1)OC(F)(F)F: 0.033
C=C[C@H](O/C=C\c1ccc(Cl)cc1)OC(F)(F)F: 0.000

C10H18O3 (±0.02 eV):

CO[C@H]1CCCC[C@H]2O[C@H]2[C@@H]1CO: 2.487
C=C(C)C[C@H](C)OC(=O)CCCO: 0.931
CC[C@H]1CC[C@H](C(=O)O)C[C@@H]1CO: 0.000

C6H11O2P (±0.008 eV):

CP(C)/C=C\C(=O)CO: 0.060
CP(C)/C=C/C(=O)CO: 0.000

C4H9OP (±0.007 eV):

CP(C)/C=C/O: 0.069
CP(C)/C=C\O: 0.000